# Computed enthalpies of isomers (isolated molecules, 298.15 K)

## C13H14O2 (±0.03 eV)

| isomer | ΔH relative to the lowest isomer listed (eV) |
| --- | --- |
| OCCc1ccc(Cc2ccccc2)o1 | 0.000 |
| C=C(C)CC(=C=O)c1ccc(OC)cc1 | 1.163 |
| C#CC[C@@H](CC=O)c1ccc(OC)cc1 | 1.845 |

## C10H18FNO2S (±0.011 eV)

| isomer | ΔH relative to the lowest isomer listed (eV) |
| --- | --- |
| CS(=O)(=O)[C@@H]1CC[C@H]2[C@@H](N)CC[C@@]2(F)C1 | 0.000 |
| CS(=O)(=O)[C@@H]1CC[C@@H]2[C@H](N)CC[C@]2(F)C1 | 0.010 |
| CS(=O)(=O)[C@@H]1CC[C@@H]2[C@@H](N)CC[C@@]2(F)C1 | 0.110 |
| CS(=O)(=O)[C@@H]1CC[C@@H]2[C@H](N)CC[C@@]2(F)C1 | 0.140 |

## C6H5N11O2S (±0.013 eV)

| isomer | ΔH relative to the lowest isomer listed (eV) |
| --- | --- |
| N#Cc1snc(/N=C(\N)n2nnc([N+](=O)[O-])n2)c1NN | 0.000 |
| N#Cc1snc(/N=C(/N)n2nnc([N+](=O)[O-])n2)c1NN | 0.357 |

## C14H17NOSi (±0.03 eV)

| isomer | ΔH relative to the lowest isomer listed (eV) |
| --- | --- |
| Nc1ccc([SiH2]OCCc2ccccc2)cc1 | 0.000 |
| Cc1ccc([SiH2]OCc2ccc(N)cc2)cc1 | 0.012 |
| C[Si](C)(C)/C=C/[C@@H](C=O)c1ccc(C#N)cc1 | 1.184 |

## C4H8ClNS (±0.007 eV)

| isomer | ΔH relative to the lowest isomer listed (eV) |
| --- | --- |
| CS[C@@H]1N[C@H]1CCl | 0.000 |
| CS[C@@H]1N[C@@H]1CCl | 0.035 |

## C14H20N3P (±0.03 eV)

| isomer | ΔH relative to the lowest isomer listed (eV) |
| --- | --- |
| CC(C)c1cccc(P(C)C)c1Nc1c[nH]cn1 | 0.000 |
| C[C@@H](CP(C)C)[C@H]1CCCc2ncnc(C#N)c21 | 0.094 |